## Geometry, calculated (gas phase, Å, at the energy minimum)

### OC[C@]12CC[C@H]1OC[C@H](NO)[C@@H]1O[C@@H](C(F)(F)F)N[C@H](NO)[C@@H]12, C12H20F3N3O5

43
OC[C@]12CC[C@H]1OC[C@H](NO)[C@@H]1O[C@@H](C(F)(F)F)N[C@H](NO)[C@@H]12 C12H20F3N3O5
O -1.71 -1.50 2.02
C -0.59 -0.63 2.09
C 0.50 -0.94 1.07
C 1.04 -2.41 1.24
C 2.48 -1.87 1.38
C 1.91 -0.47 1.60
O 2.63 0.53 0.94
C 1.93 1.75 0.82
C 1.34 1.81 -0.57
N 0.93 3.14 -1.02
O 2.07 4.01 -0.89
C 0.15 0.90 -0.81
O -0.98 1.51 -0.15
C -2.21 0.98 -0.52
C -2.71 1.56 -1.86
F -2.00 1.17 -2.92
F -3.97 1.15 -2.06
F -2.71 2.89 -1.83
N -2.22 -0.47 -0.50
C -1.05 -1.17 -1.03
N -1.35 -2.57 -0.82
O -0.33 -3.33 -1.47
C 0.24 -0.58 -0.41
H -2.22 -1.19 1.25
H -0.90 0.42 2.03
H -0.17 -0.78 3.08
H 0.87 -3.09 0.42
H 0.66 -2.85 2.16
H 3.01 -1.90 0.43
H 3.11 -2.28 2.16
H 1.82 -0.22 2.66
H 2.64 2.56 0.95
H 1.15 1.84 1.59
H 2.13 1.48 -1.25
H 0.26 3.51 -0.36
H 2.17 4.35 -1.78
H -0.02 0.93 -1.89
H -2.93 1.35 0.21
H -3.06 -0.83 -0.95
H -0.95 -1.05 -2.12
H -1.24 -2.78 0.17
H -0.83 -3.88 -2.08
H 1.07 -1.01 -0.99

Rotational constants (GHz): 0.321, 0.254, 0.173

### OC[C@]12CC[C@H]1OC[C@@H](NO)[C@H]1O[C@@H](C(F)(F)F)N[C@H](NO)[C@@H]12, C12H20F3N3O5

43
OC[C@]12CC[C@H]1OC[C@@H](NO)[C@H]1O[C@@H](C(F)(F)F)N[C@H](NO)[C@@H]12 C12H20F3N3O5
O -0.67 -2.38 -2.24
C 0.14 -2.34 -1.06
C 0.88 -1.02 -0.98
C 1.80 -0.80 -2.21
C 3.02 -1.30 -1.40
C 2.19 -1.24 -0.11
O 2.56 -0.13 0.65
C 1.88 0.02 1.89
C 0.44 -0.52 1.91
N -0.20 -0.36 3.21
O 0.63 -1.01 4.19
C -0.48 0.11 0.88
O -0.79 1.44 1.32
C -1.73 2.04 0.48
C -2.00 3.42 1.05
F -2.87 4.07 0.26
F -2.56 3.33 2.26
F -0.91 4.16 1.16
N -1.22 2.17 -0.86
C -0.89 0.88 -1.45
N -2.09 0.05 -1.60
O -2.87 0.69 -2.63
C 0.13 0.22 -0.51
H -1.09 -3.24 -2.29
H 0.87 -3.15 -1.10
H -0.49 -2.49 -0.17
H 1.53 -1.38 -3.10
H 1.87 0.25 -2.48
H 3.88 -0.65 -1.38
H 3.33 -2.31 -1.66
H 2.19 -2.15 0.50
H 2.44 -0.49 2.68
H 1.87 1.09 2.11
H 0.46 -1.59 1.72
H -0.17 0.62 3.46
H 0.00 -1.58 4.64
H -1.41 -0.46 0.87
H -2.67 1.47 0.54
H -1.91 2.63 -1.45
H -0.44 1.08 -2.42
H -1.80 -0.83 -2.03
H -3.75 0.73 -2.23
H 0.90 0.98 -0.42

Rotational constants (GHz): 0.330, 0.215, 0.160

### OC[C@]12CC[C@H]1OC[C@@H](NO)[C@@H]1O[C@H](C(F)(F)F)N[C@H](NO)[C@H]12, C12H20F3N3O5

43
OC[C@]12CC[C@H]1OC[C@@H](NO)[C@@H]1O[C@H](C(F)(F)F)N[C@H](NO)[C@H]12 C12H20F3N3O5
O 2.46 0.15 -2.48
C 1.45 1.06 -2.11
C 0.19 0.44 -1.50
C -0.56 -0.41 -2.56
C -1.29 0.86 -3.04
C -0.93 1.53 -1.71
O -2.05 1.41 -0.87
C -1.93 2.14 0.33
C -0.78 1.64 1.21
N -1.15 1.89 2.60
O -1.06 3.32 2.77
C -0.57 0.14 0.99
O -0.07 -0.38 2.22
C 0.01 -1.76 2.17
C 0.42 -2.24 3.56
F 1.55 -1.69 3.98
F 0.60 -3.57 3.53
F -0.53 -1.98 4.45
N 1.00 -2.18 1.21
C 0.77 -1.66 -0.13
N 2.02 -1.94 -0.86
O 1.74 -2.57 -2.11
C 0.48 -0.15 -0.10
H 2.67 -0.38 -1.69
H 1.20 1.60 -3.02
H 1.84 1.80 -1.40
H -1.27 -1.10 -2.10
H 0.05 -0.95 -3.28
H -2.36 0.78 -3.22
H -0.81 1.33 -3.90
H -0.59 2.57 -1.73
H -1.81 3.20 0.12
H -2.86 1.98 0.87
H 0.15 2.17 0.97
H -0.42 1.52 3.19
H -1.91 3.54 3.16
H -1.52 -0.35 0.77
H -0.99 -2.18 1.98
H 1.02 -3.19 1.18
H -0.04 -2.18 -0.65
H 2.54 -2.63 -0.34
H 1.96 -1.87 -2.74
H 1.40 0.32 0.28

Rotational constants (GHz): 0.325, 0.215, 0.148

### CC(=O)NCOC(=O)[C@]1(Cl)Sc2cn[nH]c21, C8H8ClN3O3S

24
CC(=O)NCOC(=O)[C@]1(Cl)Sc2cn[nH]c21 C8H8ClN3O3S
C 1.83 -2.73 1.99
C 0.95 -1.65 2.55
O 0.06 -1.86 3.36
N 1.21 -0.38 2.08
C 0.35 0.70 2.38
O -0.74 0.81 1.42
C -0.35 1.17 0.21
O 0.78 1.42 -0.13
C -1.52 1.23 -0.76
Cl -2.70 2.43 -0.22
S -2.22 -0.49 -1.08
C -1.58 0.07 -2.66
C -1.17 0.01 -4.00
N -0.55 1.15 -4.32
N -0.53 1.92 -3.21
C -1.16 1.28 -2.20
H 2.80 -2.35 1.68
H 1.33 -3.16 1.12
H 1.95 -3.51 2.74
H 1.87 -0.26 1.34
H -0.15 0.52 3.32
H 0.90 1.64 2.37
H -1.29 -0.76 -4.74
H -0.08 2.81 -3.24

Rotational constants (GHz): 0.716, 0.268, 0.240

### CP(C)c1cccc2c(NO)c(F)ccc12, C12H13FNOP

29
CP(C)c1cccc2c(NO)c(F)ccc12 C12H13FNOP
C -1.20 2.87 -0.82
P -2.08 1.30 -1.21
C -3.62 1.60 -0.26
C -1.16 0.17 -0.09
C -1.68 -0.29 1.10
C -0.96 -1.17 1.93
C 0.31 -1.56 1.59
C 0.90 -1.11 0.38
C 2.21 -1.51 0.02
N 2.97 -2.36 0.87
O 3.45 -1.57 1.99
C 2.70 -1.12 -1.20
F 3.94 -1.51 -1.57
C 1.96 -0.34 -2.10
C 0.71 0.09 -1.74
C 0.15 -0.27 -0.48
H -1.18 3.06 0.26
H -1.71 3.70 -1.32
H -0.18 2.83 -1.18
H -4.23 0.70 -0.24
H -3.43 1.94 0.76
H -4.17 2.37 -0.79
H -2.67 0.02 1.41
H -1.41 -1.52 2.84
H 0.87 -2.23 2.23
H 3.82 -2.62 0.38
H 3.16 -2.09 2.74
H 2.40 -0.08 -3.05
H 0.14 0.68 -2.43

Rotational constants (GHz): 0.901, 0.307, 0.246

### CC(C)c1ccc(O)cc1, C9H12O

22
CC(C)c1ccc(O)cc1 C9H12O
C 0.87 1.65 1.72
C 1.32 0.80 0.53
C 2.33 -0.25 0.97
C 0.14 0.18 -0.18
C -0.71 -0.72 0.47
C -1.79 -1.30 -0.18
C -2.05 -0.98 -1.51
O -3.10 -1.52 -2.20
C -1.22 -0.09 -2.18
C -0.14 0.48 -1.52
H 1.72 2.14 2.18
H 0.16 2.42 1.41
H 0.39 1.03 2.47
H 1.81 1.46 -0.19
H 1.88 -0.92 1.71
H 2.67 -0.85 0.13
H 3.19 0.22 1.43
H -0.53 -0.98 1.51
H -2.44 -1.99 0.34
H -3.58 -2.11 -1.63
H -1.43 0.15 -3.22
H 0.50 1.17 -2.05

Rotational constants (GHz): 3.337, 0.736, 0.692